A relaxed molecule, computed positions (pm). Atoms in no particular order

H1: at (96.4, -92.1, 220.8)
O2: at (129.7, 359.9, 165.4)
H3: at (-178.9, 108.1, -37.4)
H4: at (-91.0, -355.1, 87.6)
C5: at (-94.7, 111.1, 30.6)
H6: at (62.8, -261.6, 58.6)
F7: at (-133.7, -190.3, -509.2)
H8: at (269.2, 471.9, 255.9)
H9: at (45.8, -99.1, -371.6)
C10: at (76.3, 236.6, 144.4)
C11: at (123.3, 119.5, 202.7)
C12: at (-49.2, -8.1, 88.6)
C13: at (-11.8, -146.0, -174.1)
H14: at (207.6, 120.4, 269.9)
H15: at (324.9, 308.8, 212.7)
C16: at (-144.4, -205.6, -376.7)
C17: at (-33.3, 231.8, 57.8)
C18: at (-103.7, -204.5, -76.0)
C19: at (241.4, 367.1, 251.6)
H20: at (216.2, 332.1, 351.8)
H21: at (-192.4, -251.7, -114.9)
H22: at (-68.2, 323.8, 13.2)
H23: at (-219.6, -143.1, 99.1)
H24: at (76.6, -98.1, -133.9)
C25: at (-27.2, -145.1, -306.8)
F26: at (-261.1, -149.9, -340.2)
C27: at (-44.8, -265.2, 49.7)
C28: at (-119.2, -136.3, 59.4)
C29: at (59.8, -1.5, 174.1)
F30: at (-156.8, -337.2, -353.3)

Bonds of each atom but hydrogen, with their lengths:
O2: C10 136.0, C19 141.3
C5: H3 108.3, C12 140.2, C17 138.1
F7: C16 133.8
C10: O2 136.0, C11 139.0, C17 139.8
C11: C10 139.0, H14 107.8, C29 139.6
C12: C5 140.2, C28 149.0, C29 138.7
C13: C18 146.6, H24 108.3, C25 133.6
C16: F7 133.8, C25 149.3, F26 134.4, F30 134.2
C17: C5 138.1, C10 139.8, H22 108.0
C18: C13 146.6, H21 107.7, C27 151.5, C28 152.4
C19: O2 141.3, H8 108.5, H15 109.0, H20 109.1
C25: H9 107.9, C13 133.6, C16 149.3
F26: C16 134.4
C27: H4 107.9, H6 108.0, C18 151.5, C28 149.1
C28: C12 149.0, C18 152.4, H23 108.2, C27 149.1
C29: H1 108.3, C11 139.6, C12 138.7
F30: C16 134.2

Double bond: C13=C25
Aromatic bonds: C5:C12, C5:C17, C10:C11, C10:C17, C11:C29, C12:C29

SMILES: COc1ccc([C@@H]2C[C@@H]2/C=C\C(F)(F)F)cc1

Atoms in the order of the SMILES: C19, O2, C10, C17, C5, C12, C28, C27, C18, C13, C25, C16, F26, F7, F30, C29, C11